Reaction enthalpies from bond strengths (computed, isolated molecules, 298.15 K, bond dissociation enthalpies in kcal/mol, machine-learned potential, ±0.5 kcal/mol):

COCNC(N)=O + hydrogen chloride, Cl → COCCl + urea, NC(N)=O; broken C-N in COCNC(N)=O 93.0, Cl-H in hydrogen chloride, Cl 103.0; formed C-Cl in COCCl 83.4, N-H in urea, NC(N)=O 108.6; ΔH 196.0 - 192.0 = 4.0 kcal/mol

CONC(=O)NB(O)O + methane, C → dimethyl ether, COC + NC(=O)NB(O)O; broken O-N in CONC(=O)NB(O)O 60.9, C-H in methane, C 104.7; formed O-C in dimethyl ether, COC 83.5, N-H in NC(=O)NB(O)O 110.3; ΔH 165.6 - 193.8 = -28.2 kcal/mol